## Computed conformers (isolated molecules, atoms numbered as in the SMILES, hydrogens last, ±0.1 kcal/mol)

### OB(O)[C@@H]1CC[C@H](Oc2ccccc2)C1

conformer: shape | ΔE (kcal/mol)
1: H16-O1-B2-O3 179°; O1-B2-O3-H17 -1°; O1-B2-C4-C5 71°; C6-C7-O8-C9 73°; C7-O8-C9-C10 9° | 0.00
2: H16-O1-B2-O3 -177°; O1-B2-O3-H17 3°; O1-B2-C4-C5 -11°; C6-C7-O8-C9 70°; C7-O8-C9-C10 -169° | 3.33
3: H16-O1-B2-O3 0°; O1-B2-O3-H17 180°; O1-B2-C4-C5 59°; C6-C7-O8-C9 77°; C7-O8-C9-C10 -5° | 3.95

### OB(O)[C@@H]1CC[C@@H](S)C1

1: H10-O1-B2-O3 -1°; O1-B2-O3-H11 -180°; O1-B2-C4-C5 39°; C6-C7-S8-H18 -179° | 0.00
2: H10-O1-B2-O3 0°; O1-B2-O3-H11 -180°; O1-B2-C4-C5 1°; C6-C7-S8-H18 -63° | 1.39
3: H10-O1-B2-O3 0°; O1-B2-O3-H11 -1°; O1-B2-C4-C5 -163°; C6-C7-S8-H18 178° | 3.13
4: H10-O1-B2-O3 -178°; O1-B2-O3-H11 180°; O1-B2-C4-C5 84°; C6-C7-S8-H18 58° | 3.58

### OB(O)[C@@H]1CC[C@H](S)C1

1: H10-O1-B2-O3 0°; O1-B2-O3-H11 -180°; O1-B2-C4-C5 55°; C6-C7-S8-H18 -59° | 0.00
2: H10-O1-B2-O3 1°; O1-B2-O3-H11 0°; O1-B2-C4-C5 -135°; C6-C7-S8-H18 178° | 2.56
3: H10-O1-B2-O3 -1°; O1-B2-O3-H11 0°; O1-B2-C4-C5 43°; C6-C7-S8-H18 -58° | 2.57
4: H10-O1-B2-O3 0°; O1-B2-O3-H11 1°; O1-B2-C4-C5 -116°; C6-C7-S8-H18 -60° | 2.61
5: H10-O1-B2-O3 1°; O1-B2-O3-H11 -1°; O1-B2-C4-C5 78°; C6-C7-S8-H18 61° | 2.85

### OB(O)[C@@H]1CC[C@H](c2ccc(C(F)(F)F)cc2)C1

1: H19-O1-B2-O3 0°; O1-B2-O3-H20 180°; O1-B2-C4-C5 54°; C6-C7-C8-C9 126°; C10-C11-C12-F13 96° | 0.00
2: H19-O1-B2-O3 -180°; O1-B2-O3-H20 0°; O1-B2-C4-C5 -7°; C6-C7-C8-C9 121°; C10-C11-C12-F13 15° | 0.28
3: H19-O1-B2-O3 -179°; O1-B2-O3-H20 -1°; O1-B2-C4-C5 -16°; C6-C7-C8-C9 126°; C10-C11-C12-F13 -22° | 0.37

### OB(O)[C@@H]1CC[C@H](c2ccc(F)cc2)C1

1: H16-O1-B2-O3 0°; O1-B2-O3-H17 179°; O1-B2-C4-C5 96°; C6-C7-C8-C9 115° | 0.00
2: H16-O1-B2-O3 179°; O1-B2-O3-H17 -179°; O1-B2-C4-C5 157°; C6-C7-C8-C9 120° | 2.26
3: H16-O1-B2-O3 -179°; O1-B2-O3-H17 180°; O1-B2-C4-C5 103°; C6-C7-C8-C9 130° | 2.50
4: H16-O1-B2-O3 0°; O1-B2-O3-H17 0°; O1-B2-C4-C5 55°; C6-C7-C8-C9 -56° | 2.73
5: H16-O1-B2-O3 -1°; O1-B2-O3-H17 -1°; O1-B2-C4-C5 106°; C6-C7-C8-C9 114° | 2.90

### OB(O)[C@@H]1CC[C@H](c2cccs2)C1

1: H14-O1-B2-O3 0°; O1-B2-O3-H15 180°; O1-B2-C4-C5 62°; C6-C7-C8-C9 125° | 0.00
2: H14-O1-B2-O3 1°; O1-B2-O3-H15 -180°; O1-B2-C4-C5 77°; C6-C7-C8-C9 125° | 0.41
3: H14-O1-B2-O3 -179°; O1-B2-O3-H15 180°; O1-B2-C4-C5 92°; C6-C7-C8-C9 123° | 2.36
4: H14-O1-B2-O3 179°; O1-B2-O3-H15 -180°; O1-B2-C4-C5 30°; C6-C7-C8-C9 121° | 2.51
5: H14-O1-B2-O3 -1°; O1-B2-O3-H15 0°; O1-B2-C4-C5 49°; C6-C7-C8-C9 118° | 2.67